Calculated enthalpies of isomers (gas phase, 298.15 K)

C15H21N3O3S (±4 kJ/mol):

isomer: enthalpy above the lowest of these (kJ/mol)
CCOc1cnnc(C#N)c1S(=O)(=O)C1CCCCCCC1: 253.8
c1ncc(O[C@]23CCO[C@H]2C[C@H]2OCCCS[C@@H]2CC3)nn1: 197.3
CCO[C@H]1C[C@H]2[C@@H](C1)SCCC[C@@H]2OC(=O)c1cncnn1: 130.7
C[C@H](NC(=O)[C@@H]1CCCCOC1)c1ncc2c(n1)SCOC2: 32.8
COc1ccc(OC(=O)[C@]2(N)NCS[C@H]3CCCC[C@@H]32)cn1: 0.0

C12H20N4O2S (±1.2 kJ/mol):

O=S(=O)(N[C@H]1CCCNC1)[C@H]1CCc2[nH]cnc2C1: 4.1
O=S(=O)(N[C@H]1CCCNC1)[C@@H]1CCc2[nH]cnc2C1: 0.0

C10H19NO (±0.9 kJ/mol):

CO[C@H]1CC[C@H]2CCCN[C@H]2C1: 34.2
CO[C@H]1CC[C@@H]2CCCN[C@@H]2C1: 30.4
CO[C@H]1CC[C@@H]2CCCN[C@H]2C1: 0.2
CO[C@H]1CC[C@H]2CCCN[C@@H]2C1: 0.0

C10H13F3N2O2S (±1.2 kJ/mol):

CS[C@H]1CO[C@H](Cc2cnon2)C[C@H]1C(F)(F)F: 11.3
CS[C@H]1CO[C@@H](Cc2cnon2)C[C@H]1C(F)(F)F: 0.4
CS[C@H]1CO[C@@H](Cc2cnon2)C[C@@H]1C(F)(F)F: 0.1
CS[C@H]1CO[C@H](Cc2cnon2)C[C@@H]1C(F)(F)F: 0.0